Enthalpies of isomers (calculated, isolated molecules, 298.15 K, from a machine-learned potential, ±2 kJ/mol)

C8H15BO5:

isomer,ΔH relative to the lowest isomer listed (kJ/mol)
CC(=O)CC[C@@H](C)OC(=O)CB(O)O,0.0
CC(=O)CCC(=O)O[C@@H](C)CB(O)O,15.3
COC(=O)[C@@H]1CCCC[C@]1(O)B(O)O,37.2

C6H14O2Si:

isomer,ΔH relative to the lowest isomer listed (kJ/mol)
CC(=O)CC[C@@H]([SiH3])CO,0.0
O=CC[C@@H](C[SiH3])CCO,27.6
COC[C@@H](C[SiH3])CC=O,68.0
C=CCCOCOC[SiH3],144.8